# Calculated conformers (gas phase, atoms numbered as in the SMILES, hydrogens last, from a machine-learned potential, ±0.1 kcal/mol)

## FC(F)(F)O/C=C/C=C/Oc1ccccc1

| conformer | shape | relative energy (kcal/mol) |
| --- | --- | --- |
| 1 | F1-C2-O5-C6 -60°; C2-O5-C6-C7 -177°; C6-C7-C8-C9 -180°; C8-C9-O10-C11 153°; C9-O10-C11-C12 -30° | 0.00 |
| 2 | F1-C2-O5-C6 179°; C2-O5-C6-C7 -170°; C6-C7-C8-C9 -180°; C8-C9-O10-C11 2°; C9-O10-C11-C12 -94° | 0.49 |
| 3 | F1-C2-O5-C6 179°; C2-O5-C6-C7 1°; C6-C7-C8-C9 -180°; C8-C9-O10-C11 -154°; C9-O10-C11-C12 29° | 1.26 |
| 4 | F1-C2-O5-C6 -179°; C2-O5-C6-C7 -2°; C6-C7-C8-C9 179°; C8-C9-O10-C11 1°; C9-O10-C11-C12 -97° | 1.82 |
| 5 | F1-C2-O5-C6 61°; C2-O5-C6-C7 166°; C6-C7-C8-C9 -39°; C8-C9-O10-C11 153°; C9-O10-C11-C12 -29° | 2.20 |

## FC(F)(F)O/C=C\C=C/Oc1ccccc1

| conformer | shape | relative energy (kcal/mol) |
| --- | --- | --- |
| 1 | F1-C2-O5-C6 -180°; C2-O5-C6-C7 176°; C6-C7-C8-C9 178°; C8-C9-O10-C11 156°; C9-O10-C11-C12 -32° | 0.00 |
| 2 | F1-C2-O5-C6 -60°; C2-O5-C6-C7 167°; C6-C7-C8-C9 178°; C8-C9-O10-C11 156°; C9-O10-C11-C12 150° | 0.02 |
| 3 | F1-C2-O5-C6 -60°; C2-O5-C6-C7 -165°; C6-C7-C8-C9 179°; C8-C9-O10-C11 156°; C9-O10-C11-C12 -29° | 0.05 |

## FC(F)(F)O/C=C/C=C/c1ccncc1

| conformer | shape | relative energy (kcal/mol) |
| --- | --- | --- |
| 1 | F1-C2-O5-C6 -179°; C2-O5-C6-C7 -168°; C6-C7-C8-C9 -179°; C8-C9-C10-C11 -174° | 0.00 |
| 2 | F1-C2-O5-C6 -61°; C2-O5-C6-C7 0°; C6-C7-C8-C9 -180°; C8-C9-C10-C11 1° | 1.18 |
| 3 | F1-C2-O5-C6 -59°; C2-O5-C6-C7 162°; C6-C7-C8-C9 -36°; C8-C9-C10-C11 -15° | 2.92 |
| 4 | F1-C2-O5-C6 -57°; C2-O5-C6-C7 -6°; C6-C7-C8-C9 -37°; C8-C9-C10-C11 -15° | 4.28 |

## FC(F)(F)O/C=C/C=C\c1ccncc1

| conformer | shape | relative energy (kcal/mol) |
| --- | --- | --- |
| 1 | F1-C2-O5-C6 -59°; C2-O5-C6-C7 179°; C6-C7-C8-C9 -175°; C8-C9-C10-C11 41° | 0.00 |
| 2 | F1-C2-O5-C6 -180°; C2-O5-C6-C7 -172°; C6-C7-C8-C9 176°; C8-C9-C10-C11 141° | 0.00 |
| 3 | F1-C2-O5-C6 -62°; C2-O5-C6-C7 2°; C6-C7-C8-C9 176°; C8-C9-C10-C11 -41° | 1.00 |
| 4 | F1-C2-O5-C6 60°; C2-O5-C6-C7 166°; C6-C7-C8-C9 38°; C8-C9-C10-C11 -134° | 3.51 |
| 5 | F1-C2-O5-C6 -58°; C2-O5-C6-C7 -5°; C6-C7-C8-C9 -45°; C8-C9-C10-C11 140° | 4.76 |